## Calculated reaction energies (gas phase, 298.15 K, ±3 to 5 kJ/mol)

{"reaction": "CSc1[nH]nnc1C(N)(OCC(O)C=O)n1nc(C(N)=O)nc1Cl = CSc1[nH]nnc1C(N)(OCC(=O)C=O)n1nc(C(N)=O)nc1Cl + hydrogen, [H][H]", "heat_of_reaction_kj_per_mol": 102, "gibbs_energy_of_reaction_kj_per_mol": 66}
{"reaction": "CSc1[nH]nnc1C(N)(OCC(O)C=O)n1nc(C(N)=O)nc1Cl + methanol, CO = COC(O)C(O)COC(N)(c1nn[nH]c1SC)n1nc(C(N)=O)nc1Cl", "heat_of_reaction_kj_per_mol": -52, "gibbs_energy_of_reaction_kj_per_mol": 8}
{"reaction": "CN(CCl)C(=O)CN + chlorine, ClCl = CN(CCl)C(=O)C(N)Cl + hydrogen chloride, Cl", "heat_of_reaction_kj_per_mol": -125, "gibbs_energy_of_reaction_kj_per_mol": -122}
{"reaction": "CN(CCl)C(=O)CN + chlorine, ClCl = CN(C(=O)CN)C(Cl)Cl + hydrogen chloride, Cl", "heat_of_reaction_kj_per_mol": -108, "gibbs_energy_of_reaction_kj_per_mol": -104}